Calculated positions (pm) and forces (nN, ±0.014), distorted molecules. Atoms in the order of the SMILES, hydrogens last

**C=C[C@H]1C=C[C@H](c2cccs2)C=C1**

Energy above the relaxed shape: 85 zJ

| atom | x (pm) | y (pm) | z (pm) | Fx (nN) | Fy (nN) | Fz (nN) |
| --- | --- | --- | --- | --- | --- | --- |
| C1 | -450.9 | -11.8 | 55.8 | -0.993 | 2.000 | 2.050 |
| C2 | -331.2 | -35.6 | 4.4 | -3.141 | -2.689 | -2.037 |
| C3 | -204.4 | 12.1 | 51.6 | 3.483 | 3.536 | 0.780 |
| C4 | -114.6 | -96.6 | 98.2 | 1.664 | -0.917 | -1.058 |
| C5 | 6.1 | -124.6 | 44.1 | -1.104 | -0.442 | 1.480 |
| C6 | 68.2 | -43.2 | -66.0 | -0.305 | -2.450 | -1.861 |
| C7 | 205.7 | -0.5 | -33.3 | -3.296 | 2.346 | 3.390 |
| C8 | 319.9 | -28.7 | -89.0 | 5.598 | -1.856 | -2.398 |
| C9 | 433.3 | 34.1 | -24.5 | 3.151 | -2.368 | -3.807 |
| C10 | 398.8 | 112.3 | 76.4 | 0.501 | 2.120 | 2.878 |
| S11 | 229.9 | 108.6 | 101.6 | -0.812 | 0.254 | 0.169 |
| C12 | -16.6 | 69.6 | -113.3 | -2.251 | 0.018 | 2.163 |
| C13 | -137.4 | 95.1 | -59.8 | 0.285 | -0.253 | 0.656 |
| H14 | -460.6 | 58.9 | 141.9 | 0.027 | -1.205 | -1.166 |
| H15 | -543.6 | -52.7 | 16.1 | 0.573 | 0.069 | -0.006 |
| H16 | -331.1 | -103.4 | -81.8 | 0.574 | 0.316 | 0.315 |
| H17 | -220.4 | 81.1 | 139.3 | -0.067 | -0.703 | -1.126 |
| H18 | -153.8 | -159.0 | 176.3 | -0.068 | -0.398 | 0.450 |
| H19 | 62.6 | -211.7 | 84.8 | -0.520 | 1.394 | -0.745 |
| H20 | 79.5 | -112.3 | -153.6 | 0.088 | 0.529 | 0.779 |
| H21 | 332.5 | -99.2 | -171.6 | -0.239 | 0.540 | 0.353 |
| H22 | 540.6 | 18.7 | -58.3 | -2.566 | 0.361 | 0.734 |
| H23 | 467.4 | 171.3 | 140.1 | -1.219 | -0.747 | -0.725 |
| H24 | 24.6 | 134.8 | -186.1 | 0.452 | 0.645 | -0.960 |
| H25 | -195.8 | 181.2 | -90.5 | 0.186 | -0.098 | -0.310 |

**C/N=C(/C=O)Cc1ccc(OC)cc1**

Energy above the relaxed shape: 196 zJ

| atom | x (pm) | y (pm) | z (pm) | Fx (nN) | Fy (nN) | Fz (nN) |
| --- | --- | --- | --- | --- | --- | --- |
| C1 | 26.5 | 262.0 | 225.7 | -0.008 | 0.048 | -0.020 |
| N2 | 157.3 | 231.1 | 171.7 | -0.022 | -0.082 | 0.005 |
| C3 | 191.6 | 109.4 | 153.7 | 0.016 | 0.066 | -0.006 |
| C4 | 327.0 | 94.1 | 92.0 | 0.049 | 0.038 | -0.041 |
| O5 | 375.3 | -12.6 | 62.2 | -0.031 | 0.006 | 0.012 |
| C6 | 113.2 | -16.4 | 181.7 | -0.006 | -0.001 | 0.014 |
| C7 | 16.5 | -46.6 | 69.5 | -0.199 | 0.019 | -0.010 |
| C8 | 62.6 | -94.9 | -52.5 | -0.070 | 0.026 | 0.077 |
| C9 | -24.8 | -121.3 | -157.7 | -0.836 | -0.223 | -0.915 |
| C10 | -161.2 | -99.2 | -141.0 | -3.846 | -0.287 | -2.084 |
| O11 | -274.0 | -126.3 | -255.7 | 4.460 | 3.535 | 11.792 |
| C12 | -209.0 | -169.1 | -361.7 | -0.109 | -1.977 | -5.897 |
| C13 | -208.9 | -51.1 | -19.1 | -0.642 | -0.321 | -1.066 |
| C14 | -120.7 | -25.1 | 84.4 | 0.252 | -0.004 | 0.103 |
| H15 | -13.3 | 185.7 | 292.8 | 0.006 | -0.011 | 0.007 |
| H16 | 32.0 | 356.9 | 278.3 | 0.000 | -0.006 | 0.001 |
| H17 | -43.2 | 273.7 | 142.5 | 0.006 | -0.004 | 0.014 |
| H18 | 378.9 | 189.8 | 75.1 | -0.019 | -0.044 | 0.015 |
| H19 | 184.5 | -98.0 | 192.0 | -0.018 | -0.006 | -0.021 |
| H20 | 59.0 | -6.4 | 275.7 | 0.000 | -0.004 | -0.017 |
| H21 | 168.5 | -113.1 | -65.8 | -0.006 | -0.016 | -0.049 |
| H22 | 14.7 | -159.2 | -250.8 | 0.010 | -0.009 | -0.019 |
| H23 | -140.2 | -98.2 | -407.8 | 0.197 | 0.244 | 0.046 |
| H24 | -159.8 | -266.0 | -351.6 | 0.153 | -0.207 | 0.176 |
| H25 | -297.2 | -179.6 | -424.0 | 0.708 | -0.815 | -2.156 |
| H26 | -315.1 | -35.4 | -7.5 | -0.017 | 0.028 | 0.054 |
| H27 | -159.3 | 11.5 | 178.7 | -0.025 | 0.002 | -0.014 |

**C=C[C@@H](OC#N)c1cccs1**

Energy above the relaxed shape: 67 zJ

| atom | x (pm) | y (pm) | z (pm) | Fx (nN) | Fy (nN) | Fz (nN) |
| --- | --- | --- | --- | --- | --- | --- |
| C1 | -285.7 | -40.4 | 105.4 | 0.013 | -0.018 | 0.009 |
| C2 | -191.8 | 47.6 | 71.9 | -0.049 | 0.032 | 0.010 |
| C3 | -44.9 | 29.0 | 91.4 | -0.120 | -0.049 | 0.002 |
| O4 | -27.1 | -96.7 | 166.7 | 0.059 | 0.000 | 0.025 |
| C5 | 95.1 | -117.4 | 202.4 | -0.080 | 0.016 | -0.018 |
| N6 | 204.5 | -136.7 | 236.0 | 0.040 | -0.012 | 0.010 |
| C7 | 32.0 | 25.0 | -35.9 | -0.688 | -0.143 | 0.480 |
| C8 | 158.3 | 73.6 | -57.0 | -2.201 | 0.103 | 2.976 |
| C9 | 196.1 | 44.1 | -184.3 | 10.912 | 3.670 | -3.379 |
| C10 | 114.3 | -21.4 | -263.0 | -3.678 | -2.289 | -1.723 |
| S11 | -29.1 | -53.8 | -176.1 | -0.881 | -0.284 | 0.275 |
| H12 | -389.6 | -19.0 | 85.8 | 0.004 | -0.004 | 0.004 |
| H13 | -261.0 | -134.4 | 152.3 | -0.007 | 0.009 | 0.000 |
| H14 | -218.1 | 141.3 | 24.5 | 0.006 | -0.008 | -0.003 |
| H15 | -4.2 | 108.5 | 154.3 | 0.008 | -0.007 | 0.002 |
| H16 | 214.8 | 124.9 | 19.3 | 0.156 | -0.023 | -0.244 |
| H17 | 302.6 | 77.1 | -224.7 | -3.718 | -1.155 | 1.418 |
| H18 | 123.7 | -54.2 | -365.2 | 0.224 | 0.159 | 0.155 |